Conformers, computed (gas phase, atoms numbered as in the SMILES, hydrogens last, ±0.1 kcal/mol)

**CC/C=C\C=N/OC(C)=O**

{"conformer": "1", "shape": "C1-C2-C3-C4 116°; C3-C4-C5-N6 -179°; C5-N6-O7-C8 179°; N6-O7-C8-C9 0°", "energy_above_the_lowest_kcal_per_mol": 0.00}
{"conformer": "2", "shape": "C1-C2-C3-C4 -115°; C3-C4-C5-N6 180°; C5-N6-O7-C8 -177°; N6-O7-C8-C9 -179°", "energy_above_the_lowest_kcal_per_mol": 0.83}
{"conformer": "3", "shape": "C1-C2-C3-C4 119°; C3-C4-C5-N6 -180°; C5-N6-O7-C8 -171°; N6-O7-C8-C9 -175°", "energy_above_the_lowest_kcal_per_mol": 0.88}
{"conformer": "4", "shape": "C1-C2-C3-C4 -1°; C3-C4-C5-N6 -180°; C5-N6-O7-C8 -180°; N6-O7-C8-C9 0°", "energy_above_the_lowest_kcal_per_mol": 2.98}

**CC/C=C\C=N\OC(C)=O**

{"conformer": "1", "shape": "C1-C2-C3-C4 112°; C3-C4-C5-N6 -179°; C5-N6-O7-C8 179°; N6-O7-C8-C9 -1°", "energy_above_the_lowest_kcal_per_mol": 0.00}
{"conformer": "2", "shape": "C1-C2-C3-C4 116°; C3-C4-C5-N6 -179°; C5-N6-O7-C8 -180°; N6-O7-C8-C9 179°", "energy_above_the_lowest_kcal_per_mol": 0.41}
{"conformer": "3", "shape": "C1-C2-C3-C4 92°; C3-C4-C5-N6 -21°; C5-N6-O7-C8 177°; N6-O7-C8-C9 179°", "energy_above_the_lowest_kcal_per_mol": 2.01}
{"conformer": "4", "shape": "C1-C2-C3-C4 95°; C3-C4-C5-N6 -25°; C5-N6-O7-C8 177°; N6-O7-C8-C9 0°", "energy_above_the_lowest_kcal_per_mol": 2.17}
{"conformer": "5", "shape": "C1-C2-C3-C4 160°; C3-C4-C5-N6 14°; C5-N6-O7-C8 179°; N6-O7-C8-C9 0°", "energy_above_the_lowest_kcal_per_mol": 2.58}

**FC(F)(F)O[C@@H]1CCCCNC1**

{"conformer": "1", "shape": "F1-C2-O5-C6 -178°; C2-O5-C6-C7 -135°", "energy_above_the_lowest_kcal_per_mol": 0.00}
{"conformer": "2", "shape": "F1-C2-O5-C6 -165°; C2-O5-C6-C7 -68°", "energy_above_the_lowest_kcal_per_mol": 0.94}
{"conformer": "3", "shape": "F1-C2-O5-C6 56°; C2-O5-C6-C7 -104°", "energy_above_the_lowest_kcal_per_mol": 1.42}
{"conformer": "4", "shape": "F1-C2-O5-C6 -56°; C2-O5-C6-C7 -140°", "energy_above_the_lowest_kcal_per_mol": 1.96}
{"conformer": "5", "shape": "F1-C2-O5-C6 57°; C2-O5-C6-C7 -110°", "energy_above_the_lowest_kcal_per_mol": 2.22}

**C#CC[C@@H]1C[C@@H]1CN**

{"conformer": "1", "shape": "C2-C3-C4-C5 154°; C5-C6-C7-N8 -155°; C6-C7-N8-H18 54°", "energy_above_the_lowest_kcal_per_mol": 0.00}
{"conformer": "2", "shape": "C2-C3-C4-C5 151°; C5-C6-C7-N8 87°; C6-C7-N8-H18 -179°", "energy_above_the_lowest_kcal_per_mol": 1.18}
{"conformer": "3", "shape": "C2-C3-C4-C5 -82°; C5-C6-C7-N8 -154°; C6-C7-N8-H18 -179°", "energy_above_the_lowest_kcal_per_mol": 1.26}
{"conformer": "4", "shape": "C2-C3-C4-C5 -88°; C5-C6-C7-N8 88°; C6-C7-N8-H18 -179°", "energy_above_the_lowest_kcal_per_mol": 1.62}
{"conformer": "5", "shape": "C2-C3-C4-C5 149°; C5-C6-C7-N8 79°; C6-C7-N8-H18 176°", "energy_above_the_lowest_kcal_per_mol": 1.93}

**COc1cc(C(F)(F)F)c(C(C)(C)F)cc1CCc1ccccc1**

{"conformer": "1", "shape": "C1-O2-C3-C4 -1°; C4-C5-C6-F7 134°; C5-C10-C11-C12 89°; C15-C16-C17-C18 -95°; C16-C17-C18-C19 60°", "energy_above_the_lowest_kcal_per_mol": 0.00}
{"conformer": "2", "shape": "C1-O2-C3-C4 2°; C4-C5-C6-F7 134°; C5-C10-C11-C12 85°; C15-C16-C17-C18 98°; C16-C17-C18-C19 -60°", "energy_above_the_lowest_kcal_per_mol": 0.04}
{"conformer": "3", "shape": "C1-O2-C3-C4 -9°; C4-C5-C6-F7 137°; C5-C10-C11-C12 -49°; C15-C16-C17-C18 84°; C16-C17-C18-C19 60°", "energy_above_the_lowest_kcal_per_mol": 0.54}
{"conformer": "4", "shape": "C1-O2-C3-C4 1°; C4-C5-C6-F7 -17°; C5-C10-C11-C12 49°; C15-C16-C17-C18 99°; C16-C17-C18-C19 -179°", "energy_above_the_lowest_kcal_per_mol": 1.57}
{"conformer": "5", "shape": "C1-O2-C3-C4 0°; C4-C5-C6-F7 133°; C5-C10-C11-C12 88°; C15-C16-C17-C18 -101°; C16-C17-C18-C19 -179°", "energy_above_the_lowest_kcal_per_mol": 1.94}

**COC[C@@H](C)c1conn1**

{"conformer": "1", "shape": "C1-O2-C3-C4 179°; O2-C3-C4-C5 -62°; C3-C4-C6-C7 -35°", "energy_above_the_lowest_kcal_per_mol": 0.00}
{"conformer": "2", "shape": "C1-O2-C3-C4 178°; O2-C3-C4-C5 175°; C3-C4-C6-C7 105°", "energy_above_the_lowest_kcal_per_mol": 0.26}
{"conformer": "3", "shape": "C1-O2-C3-C4 -180°; O2-C3-C4-C5 63°; C3-C4-C6-C7 -116°", "energy_above_the_lowest_kcal_per_mol": 0.34}
{"conformer": "4", "shape": "C1-O2-C3-C4 -178°; O2-C3-C4-C5 61°; C3-C4-C6-C7 117°", "energy_above_the_lowest_kcal_per_mol": 0.56}
{"conformer": "5", "shape": "C1-O2-C3-C4 -68°; O2-C3-C4-C5 -177°; C3-C4-C6-C7 8°", "energy_above_the_lowest_kcal_per_mol": 0.65}